Calculated bond strengths (isolated molecules, 298.15 K, some bonds left out, ±2 kJ/mol)

**O=S(=O)(CCO)C1CC1**

| bond | radicals formed | bond dissociation enthalpy (kJ/mol) |
| --- | --- | --- |
| C-S | O=[S](=O)C1CC1 + [CH2]CO | 312 |
| C-S | O=[S](=O)CCO + [CH]1CC1 | 344 |
| C-C | [CH2]S(=O)(=O)C1CC1 + [CH2]O | 382 |
| C-H | O=S(=O)(C[CH]O)C1CC1 + [H] (hydrogen atom) | 387 |
| C-O | [CH2]CS(=O)(=O)C1CC1 + [OH] (hydroxyl radical) | 397 |
| C-H | O=S(=O)([CH]CO)C1CC1 + [H] (hydrogen atom) | 424 |
| O-H | [O]CCS(=O)(=O)C1CC1 + [H] (hydrogen atom) | 449 |
| C-H | O=S(=O)(CCO)[C]1CC1 + [H] (hydrogen atom) | 455 |
| C-H | O=S(=O)(CCO)C1[CH]C1 + [H] (hydrogen atom) | 460 |

**O=[N+]([O-])C1(F)CCNS1**

| bond | radicals formed | bond dissociation enthalpy (kJ/mol) |
| --- | --- | --- |
| N-H | O=[N+]([O-])C1(F)CC[N]S1 + [H] (hydrogen atom) | 348 |
| C-H | O=[N+]([O-])C1(F)C[CH]NS1 + [H] (hydrogen atom) | 411 |
| C-F | O=[N+]([O-])[C]1CCNS1 + [F] (fluorine atom) | 412 |
| C-H | O=[N+]([O-])C1(F)[CH]CNS1 + [H] (hydrogen atom) | 416 |

**O=[N+]([O-])C1(S)CNCS1**

| bond | radicals formed | bond dissociation enthalpy (kJ/mol) |
| --- | --- | --- |
| C-S | O=[N+]([O-])[C]1CNCS1 + [SH] (sulfanyl radical) | 252 |
| S-H | O=[N+]([O-])C1([S])CNCS1 + [H] (hydrogen atom) | 355 |
| C-H | O=[N+]([O-])C1(S)CN[CH]S1 + [H] (hydrogen atom) | 388 |
| C-H | O=[N+]([O-])C1(S)[CH]NCS1 + [H] (hydrogen atom) | 396 |
| N-H | O=[N+]([O-])C1(S)C[N]CS1 + [H] (hydrogen atom) | 405 |

**O=[N+]([O-])C1CCCOC1**

| bond | radicals formed | bond dissociation enthalpy (kJ/mol) |
| --- | --- | --- |
| C-N | O=[N+][O-] + [CH]1CCCOC1 | 261 |
| C-H | O=[N+]([O-])C1[CH]OCCC1 + [H] (hydrogen atom) | 398 |
| C-H | O=[N+]([O-])C1CC[CH]OC1 + [H] (hydrogen atom) | 406 |
| C-H | O=[N+]([O-])C1[CH]CCOC1 + [H] (hydrogen atom) | 414 |
| C-H | O=[N+]([O-])C1C[CH]COC1 + [H] (hydrogen atom) | 421 |

**O=[N+]([O-])C1CCCSC1**

| bond | radicals formed | bond dissociation enthalpy (kJ/mol) |
| --- | --- | --- |
| C-N | O=[N+][O-] + [CH]1CCCSC1 | 255 |
| C-H | O=[N+]([O-])C1[CH]SCCC1 + [H] (hydrogen atom) | 391 |
| C-H | O=[N+]([O-])[C]1CCCSC1 + [H] (hydrogen atom) | 392 |
| C-H | O=[N+]([O-])C1CC[CH]SC1 + [H] (hydrogen atom) | 394 |
| C-H | O=[N+]([O-])C1C[CH]CSC1 + [H] (hydrogen atom) | 412 |
| C-H | O=[N+]([O-])C1[CH]CCSC1 + [H] (hydrogen atom) | 419 |

**O=[N+]([O-])C1CCNCS1**

| bond | radicals formed | bond dissociation enthalpy (kJ/mol) |
| --- | --- | --- |
| C-N | O=[N+][O-] + [CH]1CCNCS1 | 215 |
| C-H | O=[N+]([O-])C1CCN[CH]S1 + [H] (hydrogen atom) | 380 |
| N-H | O=[N+]([O-])C1CC[N]CS1 + [H] (hydrogen atom) | 394 |
| C-H | O=[N+]([O-])C1[CH]CNCS1 + [H] (hydrogen atom) | 406 |